## Computed reaction enthalpies from bond strengths (isolated molecules, 298.15 K, bond dissociation enthalpies in kJ/mol, ±1.9 kJ/mol)

OCCC=NCF + chloromethane, CCl -> 1-propanol, CCCO + FCN=CCl; broken C-C in OCCC=NCF 400.7, C-Cl in chloromethane, CCl 349.7; formed C-C in 1-propanol, CCCO 375.3, C-Cl in FCN=CCl 363.7; ΔH 750.4 - 739.0 = 11.4 kJ/mol

OCCC=NCS + hydrogen, [H][H] -> water, O + CCC=NCS; broken O-C in OCCC=NCS 407.9, H-H in hydrogen, [H][H] 435.4; formed O-H in water, O 496.4, C-H in CCC=NCS 428.1; ΔH 843.3 - 924.5 = -81.2 kJ/mol

OCCN=CCBr + methane, C -> ethanol, CCO + CN=CCBr; broken C-C in OCCN=CCBr 316.9, C-H in methane, C 438.0; formed C-C in ethanol, CCO 363.9, C-H in CN=CCBr 368.7; ΔH 754.9 - 732.6 = 22.3 kJ/mol